## Bond dissociation enthalpy by substituent (calculated, isolated molecules, 298.15 K, machine-learned potential, ±2 kJ/mol)

| substituent | molecule | product | bond dissociation enthalpy (kJ/mol) |
| --- | --- | --- | --- |
| isopropyl | CC(C)c1cccc(C=O)n1 | CC(C)c1c[c]cc(C=O)n1 + [H] | 468.9 |
| benzyl | O=Cc1cccc(Cc2ccccc2)n1 | O=Cc1c[c]cc(Cc2ccccc2)n1 + [H] | 469.5 |
| methylthio | CSc1cccc(C=O)n1 | CSc1c[c]cc(C=O)n1 + [H] | 470.2 |
| hydroxymethyl | O=Cc1cccc(CO)n1 | O=Cc1c[c]cc(CO)n1 + [H] | 471.1 |
| hydroxy | O=Cc1cccc(O)n1 | O=Cc1c[c]cc(O)n1 + [H] | 471.9 |
| chloro | O=Cc1cccc(Cl)n1 | O=Cc1c[c]cc(Cl)n1 + [H] | 472.0 |
| fluoro | O=Cc1cccc(F)n1 | O=Cc1c[c]cc(F)n1 + [H] | 473.4 |
| nitro | O=Cc1cccc([N+](=O)[O-])n1 | O=Cc1c[c]cc([N+](=O)[O-])n1 + [H] | 474.6 |

| substituent | molecule | product | bond dissociation enthalpy (kJ/mol) |
| --- | --- | --- | --- |
| aminomethyl | C[Si](C)(C)C(O)CCN | [CH3] + C[Si](C)C(O)CCN | 387.9 |
| methyl | CCC(O)[Si](C)(C)C | CCC(O)[Si](C)C + [CH3] | 388.6 |
| mercapto | C[Si](C)(C)C(O)CS | [CH3] + C[Si](C)C(O)CS | 389.2 |
| isopropyl | CC(C)CC(O)[Si](C)(C)C | CC(C)CC(O)[Si](C)C + [CH3] | 389.4 |
| fluoro | C[Si](C)(C)C(O)CF | [CH3] + C[Si](C)C(O)CF | 389.4 |
| 4-pyridyl | C[Si](C)(C)C(O)Cc1ccncc1 | [CH3] + C[Si](C)C(O)Cc1ccncc1 | 391.0 |
| cyano | C[Si](C)(C)C(O)CC#N | [CH3] + C[Si](C)C(O)CC#N | 391.6 |
| nitro | C[Si](C)(C)C(O)C[N+](=O)[O-] | [CH3] + C[Si](C)C(O)C[N+](=O)[O-] | 392.0 |